## Computed geometry and vibrations (gas phase, Å, at the energy minimum)

### CC(F)(F)[C@@H]1CC[C@@H](S)[C@@H]1C(=O)O, C8H12F2O2S

25
CC(F)(F)[C@@H]1CC[C@@H](S)[C@@H]1C(=O)O C8H12F2O2S
H 1.5630 1.0729 2.8577
O 1.4916 1.9319 0.7536
F 1.9650 -1.2547 0.5499
C 0.7059 1.1382 1.2008
H -0.8724 -2.8285 1.0063
C -0.4680 0.5564 0.4494
H -1.2258 0.2548 1.1695
C -0.9950 1.5958 -0.5572
C 0.6349 0.0903 -1.6470
H -0.8156 1.3298 -2.7138
H 0.7345 -3.2482 1.6304
C -0.0583 -0.6069 -0.4762
H 1.6647 0.3152 -1.3770
O 0.7684 0.6844 2.4689
H -0.8965 2.6061 -0.1711
H -0.0429 -1.7376 2.1394
H -3.2467 1.5623 0.2436
H 0.5026 2.2398 -1.9943
H 0.6465 -0.5357 -2.5353
C 0.0922 -2.4306 1.3132
C -0.1608 1.3924 -1.8450
H -0.9917 -1.0554 -0.8247
F 1.0052 -2.6470 -0.8266
S -2.7414 1.3013 -0.9683
C 0.7407 -1.7273 0.1537

Frequencies (harmonic, cm-1): 48, 74, 86, 100, 139, 160, 180, 232, 249, 261, 271, 304, 344, 374, 397, 426, 536, 562, 605, 624, 650, 676, 767, 798, 818, 851, 883, 913, 936, 950, 956, 1003, 1013, 1052, 1095, 1118, 1159, 1161, 1185, 1225, 1236, 1250, 1268, 1285, 1304, 1314, 1326, 1342, 1349, 1412, 1422, 1433, 1493, 1495, 1502, 1515, 1811, 2694, 3057, 3065, 3065, 3086, 3104, 3113, 3127, 3142, 3153, 3162, 3762
Zero-point energy: 123.6 kcal/mol
Entropy at 298.15 K (vibrations below 60 cm^-1 counted as 60): 478.0 J/(mol K)
Rotational constants (GHz): 0.925, 0.564, 0.474

### CC(F)(F)[C@@H]1CC[C@@H](S)[C@H]1C(=O)O, C8H12F2O2S

25
CC(F)(F)[C@@H]1CC[C@@H](S)[C@H]1C(=O)O C8H12F2O2S
C 1.6882 0.6767 0.6895
C -0.9383 0.9170 -1.4592
H -0.5729 -2.3391 -1.0254
C 0.0351 -1.0979 1.4915
S 1.3131 -2.3795 1.2763
H 0.6713 -0.4354 -1.4111
O 2.0640 0.9122 1.9669
H 0.0726 2.6374 -0.6877
C 0.2796 0.1538 0.6285
H -0.8203 2.8979 -2.1946
H -2.0811 -0.9839 1.2411
C -1.0834 -1.4713 -0.6124
H -0.0393 -0.8584 2.5482
F -2.0845 1.1812 -0.7434
H -2.0314 -1.3686 -1.1338
H 0.7281 2.0176 -2.2078
C -1.2687 -1.6270 0.8990
H -0.3624 0.9394 1.0408
H -1.4884 -2.6473 1.2073
H 2.9638 1.2612 1.9252
C -0.1939 -0.2184 -0.7869
H 2.2896 -1.7361 1.9253
O 2.4134 0.8877 -0.2449
C -0.1855 2.2034 -1.6504
F -1.3686 0.4775 -2.6817

Frequencies (harmonic, cm-1): 49, 62, 77, 118, 130, 182, 190, 236, 241, 258, 309, 326, 337, 379, 408, 494, 528, 559, 585, 635, 639, 667, 705, 739, 808, 864, 890, 921, 939, 956, 960, 1002, 1026, 1042, 1096, 1122, 1149, 1179, 1183, 1213, 1235, 1243, 1268, 1280, 1287, 1307, 1338, 1344, 1358, 1388, 1424, 1434, 1488, 1495, 1496, 1510, 1819, 2709, 3033, 3055, 3068, 3081, 3104, 3116, 3120, 3137, 3154, 3167, 3763
Zero-point energy: 123.5 kcal/mol
Entropy at 298.15 K (vibrations below 60 cm^-1 counted as 60): 476.7 J/(mol K)
Rotational constants (GHz): 0.996, 0.572, 0.437

### CC(F)(F)[C@@H]1CC[C@H](S)[C@@H]1C(=O)O, C8H12F2O2S

25
CC(F)(F)[C@@H]1CC[C@H](S)[C@@H]1C(=O)O C8H12F2O2S
H 2.9273 -1.3906 -0.7636
H 2.2103 0.9604 1.4500
C -0.4609 0.4060 0.6486
F -0.5608 0.0625 2.9489
C 1.1718 -0.7734 -0.8931
H 1.0867 2.0131 2.3393
C -0.8215 0.5554 -1.6825
H 0.9863 1.3325 -0.7255
H 1.9050 0.6796 3.1743
H -1.3229 -1.5715 0.5811
H -2.4889 -0.3141 0.9710
H -2.8948 -0.0065 -1.3679
C -1.6262 -0.5519 0.3541
H -1.1916 1.5809 -1.6239
O 0.7586 -1.8431 -1.2598
H -0.8551 1.4128 0.8084
O 2.4739 -0.5471 -0.6352
H -1.8162 -1.3652 -1.6541
C 1.4596 0.9968 2.2347
C 0.3226 0.0716 1.9013
C 0.3345 0.4631 -0.6726
S -0.3871 0.3737 -3.4267
H -0.1105 -0.9344 -3.3668
F 0.8039 -1.2075 1.8167
C -1.9040 -0.4033 -1.1567

Frequencies (harmonic, cm-1): 75, 81, 89, 116, 128, 160, 196, 232, 250, 258, 294, 309, 361, 375, 397, 450, 515, 542, 566, 621, 637, 683, 769, 804, 813, 849, 877, 911, 946, 954, 970, 1001, 1026, 1039, 1101, 1119, 1154, 1176, 1196, 1226, 1238, 1278, 1288, 1291, 1301, 1309, 1316, 1332, 1354, 1406, 1430, 1444, 1491, 1495, 1502, 1513, 1808, 2703, 3046, 3054, 3065, 3079, 3088, 3110, 3127, 3144, 3153, 3162, 3761
Zero-point energy: 123.7 kcal/mol
Entropy at 298.15 K (vibrations below 60 cm^-1 counted as 60): 472.9 J/(mol K)
Rotational constants (GHz): 1.191, 0.514, 0.440

### C[C@@H]1[C@H](Br)Cc2c(c[nH]c2NO)[C@H]1CN, C10H16BrN3O

31
C[C@@H]1[C@H](Br)Cc2c(c[nH]c2NO)[C@H]1CN C10H16BrN3O
O 4.3140 0.3007 0.2537
H 2.7397 -0.0830 -2.7848
N 3.5788 1.1983 -0.6287
H -1.8923 0.4941 -1.0174
H -3.3944 0.9598 0.8623
C -1.4093 0.1163 1.0305
C -1.7690 -1.6177 -0.7974
C 0.1616 -0.0330 -0.9037
H -0.8372 1.6159 2.4683
H -3.3730 -0.7436 1.3384
C -2.8672 0.2126 1.4557
H 0.3722 -0.9318 -2.9431
N -1.0384 -2.6268 -0.0351
H -1.3789 -3.5520 -0.2572
H 3.4783 2.0352 -0.0679
C 2.3041 0.6643 -0.8734
H 5.1186 0.1416 -0.2450
H -0.0596 -2.6013 -0.2944
H 1.3969 2.1243 1.4087
C 1.1431 0.6441 -0.1343
C -1.2652 -0.2132 -0.4644
C 0.8769 1.1824 1.2312
C -0.6186 1.3564 1.4357
H -2.8257 -1.6986 -0.5430
N 2.0627 0.0100 -2.0510
Br -1.2276 2.9463 0.4405
H -1.6949 -1.7544 -1.8832
H -0.9408 -0.7035 1.5867
C 0.7650 -0.4177 -2.0836
H 1.2247 0.4747 1.9913
H -2.9444 0.4997 2.5047

Frequencies (harmonic, cm-1): 36, 54, 58, 79, 105, 154, 170, 193, 205, 208, 260, 279, 293, 315, 328, 350, 403, 434, 467, 484, 512, 538, 584, 626, 656, 659, 733, 749, 792, 809, 831, 845, 874, 917, 952, 965, 997, 1016, 1045, 1058, 1085, 1096, 1114, 1143, 1163, 1179, 1191, 1211, 1255, 1259, 1269, 1304, 1321, 1337, 1342, 1357, 1368, 1377, 1403, 1414, 1424, 1441, 1457, 1478, 1502, 1506, 1512, 1528, 1564, 1638, 1652, 2979, 3013, 3015, 3026, 3038, 3079, 3081, 3108, 3112, 3126, 3258, 3497, 3520, 3588, 3683, 3828
Zero-point energy: 164.2 kcal/mol
Entropy at 298.15 K (vibrations below 60 cm^-1 counted as 60): 524.0 J/(mol K)
Rotational constants (GHz): 0.556, 0.377, 0.270